Calculated tautomeric equilibria (gas phase, 298.15 K, from a machine-learned potential, ±1.7 kJ/mol):

tautomer A: tautomer B | ΔH (A to B) (kJ/mol) | ΔG (A to B) (kJ/mol)
C=C(O)ONC(=O)O: CC(=O)ONC(=O)O | -103.5 | -108.3
CC(=O)ON=C(O)O: CC(=O)ONC(=O)O | -51.0 | -52.4
C=C(O)ON=C(O)O: CC(=O)ONC(=O)O | -148.3 | -149.9
CN(CC(=O)O)C(O)=CF: CN(CC(=O)O)C(=O)CF | -97.5 | -96.6
CN(C=C(O)O)C(O)=CF: CN(CC(=O)O)C(=O)CF | -186.9 | -185.4
CN(C=C(O)O)C(=O)CF: CN(CC(=O)O)C(=O)CF | -81.0 | -81.2